Conformers of CSCCCO (computed, isolated molecules, atoms numbered as in the SMILES, hydrogens last, from a machine-learned potential, ±0.1 kcal/mol):

conformer	shape	relative energy (kcal/mol)
1	C1-S2-C3-C4 63°; S2-C3-C4-C5 58°; C3-C4-C5-O6 -78°; C4-C5-O6-H16 62°	0.00
2	C1-S2-C3-C4 59°; S2-C3-C4-C5 48°; C3-C4-C5-O6 52°; C4-C5-O6-H16 -82°	0.93
3	C1-S2-C3-C4 180°; S2-C3-C4-C5 51°; C3-C4-C5-O6 50°; C4-C5-O6-H16 -79°	1.08
4	C1-S2-C3-C4 72°; S2-C3-C4-C5 67°; C3-C4-C5-O6 63°; C4-C5-O6-H16 -172°	1.18
5	C1-S2-C3-C4 -71°; S2-C3-C4-C5 -179°; C3-C4-C5-O6 -64°; C4-C5-O6-H16 178°	1.68